Computed positions (Å) and forces (eV/Å, ±0.009), distorted molecules. Atoms in the order of the SMILES, hydrogens last

C=CC/C=C/S[C@@H](C=C)OC(F)(F)F

Energy above the relaxed shape: 0.270 eV

Positions:
C1 -0.903 3.480 0.548
C2 0.323 3.017 0.787
C3 0.718 2.290 2.033
C4 1.115 0.856 1.817
C5 0.964 0.195 0.669
S6 1.586 -1.432 0.453
C7 0.214 -2.160 -0.485
C8 -1.094 -1.983 0.213
C9 -2.154 -1.370 -0.306
O10 0.119 -1.597 -1.803
C11 0.653 -2.335 -2.787
F12 0.511 -1.670 -3.919
F13 1.949 -2.593 -2.605
F14 0.091 -3.426 -2.906
H15 -1.700 3.348 1.267
H16 -1.138 4.006 -0.366
H17 1.101 3.159 0.044
H18 -0.101 2.326 2.756
H19 1.560 2.808 2.504
H20 1.554 0.342 2.666
H21 0.520 0.659 -0.203
H22 0.470 -3.218 -0.554
H23 -1.114 -2.376 1.221
H24 -3.060 -1.268 0.271
H25 -2.137 -0.963 -1.306

Forces:
C1 0.041 0.007 -0.016
C2 -0.031 0.004 0.006
C3 0.020 0.012 -0.002
C4 0.007 -0.004 0.023
C5 -0.008 0.002 -0.016
S6 0.001 -0.009 0.019
C7 -0.003 0.071 -0.142
C8 0.006 -0.003 0.000
C9 0.001 -0.006 0.002
O10 0.006 0.602 0.486
C11 1.814 3.471 0.409
F12 0.140 0.622 -0.375
F13 0.667 0.298 0.112
F14 -2.629 -5.037 -0.547
H15 -0.019 -0.004 0.013
H16 0.000 -0.008 0.006
H17 0.002 -0.002 -0.008
H18 -0.010 0.001 0.004
H19 -0.007 -0.001 -0.003
H20 -0.002 0.004 -0.014
H21 0.008 -0.010 0.004
H22 0.000 -0.013 0.026
H23 -0.001 0.003 0.004
H24 -0.002 0.001 0.001
H25 0.000 0.001 0.004

N#CCCC(=C=O)C(F)(F)F

Energy above the relaxed shape: 1.103 eV

Positions:
N1 1.653 2.419 0.997
C2 0.691 1.916 1.052
C3 -0.566 1.100 1.092
C4 -0.298 -0.358 0.992
C5 0.289 -0.737 -0.313
C6 1.602 -0.871 -0.585
O7 2.818 -0.990 -0.606
C8 -0.511 -0.999 -1.578
F9 -1.211 0.100 -1.855
F10 -1.433 -1.916 -1.395
F11 0.152 -1.222 -2.628
H12 -1.232 1.492 0.256
H13 -1.115 1.285 2.048
H14 -1.283 -0.939 1.103
H15 0.411 -0.610 1.777

Forces:
N1 8.673 4.674 -0.471
C2 -9.506 -5.417 0.597
C3 -1.145 2.551 -0.106
C4 -0.946 -1.345 -0.048
C5 2.104 -1.344 -2.827
C6 4.174 -0.175 1.827
O7 -5.237 0.484 -0.413
C8 -1.538 2.097 3.110
F9 -1.000 1.574 -0.103
F10 -0.522 -1.530 0.184
F11 2.318 -1.452 -2.328
H12 0.812 -0.640 1.030
H13 0.551 0.141 -0.697
H14 1.509 0.773 0.100
H15 -0.246 -0.392 0.147

CC(=O)C[C@@H]1CCC=C1c1ccc(C)cc1

Energy above the relaxed shape: 0.526 eV

Positions:
C1 -0.776 2.839 -3.303
C2 0.339 2.131 -2.526
O3 1.457 2.568 -2.469
C4 -0.101 0.935 -1.796
C5 1.052 0.066 -1.279
C6 1.799 -0.722 -2.354
C7 1.176 -2.107 -2.370
C8 0.626 -2.217 -0.984
C9 0.586 -1.037 -0.349
C10 0.044 -0.777 0.959
C11 0.386 0.393 1.651
C12 -0.111 0.695 2.938
C13 -0.879 -0.217 3.577
C14 -1.406 0.049 4.976
C15 -1.239 -1.426 2.944
C16 -0.730 -1.655 1.646
H17 -0.994 2.280 -4.186
H18 -0.403 3.855 -3.534
H19 -1.705 2.921 -2.684
H20 -0.728 1.188 -0.935
H21 -0.729 0.305 -2.416
H22 1.785 0.747 -0.778
H23 1.661 -0.236 -3.360
H24 2.864 -0.751 -2.176
H25 0.337 -2.241 -3.096
H26 1.907 -2.885 -2.608
H27 0.300 -3.178 -0.529
H28 0.977 1.152 1.150
H29 0.128 1.621 3.390
H30 -0.711 0.677 5.518
H31 -1.627 -0.837 5.537
H32 -2.352 0.577 4.916
H33 -1.861 -2.143 3.448
H34 -1.065 -2.637 1.178

Forces:
C1 0.391 1.057 1.288
C2 -1.271 1.022 -0.304
O3 0.653 0.177 -0.132
C4 0.323 -1.907 0.990
C5 1.240 0.674 0.858
C6 -0.796 1.011 -2.105
C7 -0.415 -0.793 -0.193
C8 -0.164 -1.106 0.735
C9 -0.196 -0.010 -1.063
C10 1.060 1.455 0.826
C11 -0.394 0.988 0.188
C12 1.052 -0.388 -2.123
C13 -1.716 -1.762 1.686
C14 -0.025 0.562 -0.729
C15 1.389 1.120 -1.122
C16 -2.651 -3.297 1.048
H17 -0.221 -0.272 -0.687
H18 -0.363 -0.580 -0.137
H19 0.763 -0.183 -0.507
H20 -0.040 0.395 -0.155
H21 -0.305 -0.004 -0.343
H22 -0.633 -0.458 -0.299
H23 0.308 -0.301 0.856
H24 0.193 -0.119 0.256
H25 0.614 0.290 0.289
H26 -0.108 0.038 0.058
H27 0.264 0.817 -0.442
H28 0.081 -0.124 0.058
H29 0.282 0.712 0.387
H30 0.084 0.047 0.245
H31 0.218 -0.602 0.193
H32 -0.163 0.289 -0.044
H33 -0.066 -0.161 -0.005
H34 0.613 1.416 0.429

CN(C)/C=N\OC(=O)CO

Energy above the relaxed shape: 2.504 eV

Positions:
C1 1.364 -1.688 0.055
N2 -0.006 -1.778 -0.432
C3 -0.259 -2.918 -1.296
C4 -0.886 -0.753 -0.488
N5 -0.888 0.467 -0.073
O6 0.358 0.810 0.548
C7 0.388 2.096 0.945
O8 1.677 2.635 1.649
C9 -0.820 2.967 0.696
O10 -0.571 4.261 1.172
H11 1.714 -2.703 0.232
H12 2.022 -1.216 -0.677
H13 1.411 -1.131 0.979
H14 -0.023 -3.839 -0.765
H15 0.351 -2.874 -2.202
H16 -1.307 -2.942 -1.583
H17 -1.824 -1.003 -0.968
H18 -1.035 2.974 -0.373
H19 -1.684 2.521 1.191
H20 0.316 4.240 1.551

Forces:
C1 0.051 0.015 0.039
N2 -0.134 0.153 -0.068
C3 -0.014 -0.047 -0.025
C4 0.271 -0.344 0.000
N5 -0.318 0.233 -0.033
O6 0.853 1.727 0.864
C7 6.033 1.144 2.880
O8 -7.639 -3.078 -4.138
C9 0.834 0.362 0.456
O10 -0.187 -0.025 -0.078
H11 -0.009 0.005 0.003
H12 -0.015 0.005 -0.005
H13 0.012 0.001 0.019
H14 -0.008 0.020 0.005
H15 -0.007 0.012 0.025
H16 -0.006 -0.006 -0.002
H17 -0.010 0.037 0.004
H18 0.067 -0.066 -0.054
H19 0.030 -0.097 0.046
H20 0.193 -0.053 0.063